## Computed enthalpies of homolysis of NCC1CC(C2CC2)CCC1CO (gas phase, 298.15 K, from a machine-learned potential, ±0.6 kcal/mol)

bond: radicals formed | enthalpy of homolysis (kcal/mol)
C-N: [NH2] + [CH2]C1CC(C2CC2)CCC1CO | 88.7
C-C: [CH2]N + OCC1[CH]CC(C2CC2)CC1 | 83.6
C-C: NCC1C[CH]CCC1CO + [CH]1CC1 | 98.5
C-C: NCC1[CH]CCC(C2CC2)C1 + [CH2]O | 88.4
C-O: [CH2]C1CCC(C2CC2)CC1CN + [OH] | 97.5
N-H: [NH]CC1CC(C2CC2)CCC1CO + [H] | 100.8
C-H: N[CH]C1CC(C2CC2)CCC1CO + [H] | 94.3
C-H: NC[C]1CC(C2CC2)CCC1CO + [H] | 97.2
C-H: NCC1[CH]C(C2CC2)CCC1CO + [H] | 101.1
C-H: NCC1C[C](C2CC2)CCC1CO + [H] | 97.1
C-H: NCC1CC([C]2CC2)CCC1CO + [H] | 107.5
C-H: NCC1CC(C2[CH]C2)CCC1CO + [H] | 110.3
C-H: NCC1CC(C2CC2)[CH]CC1CO + [H] | 100.8
C-H: NCC1CC(C2CC2)C[CH]C1CO + [H] | 99.9
C-H: NCC1CC(C2CC2)CC[C]1CO + [H] | 98.9
C-H: NCC1CC(C2CC2)CCC1[CH]O + [H] | 96.1
O-H: NCC1CC(C2CC2)CCC1C[O] + [H] | 107.7